Bonds broken and formed (calculated, isolated molecules, 298.15 K, bond dissociation enthalpies in kJ/mol, machine-learned potential, ±2 kJ/mol)

CN(CC=O)C(=O)CO + [H][H] (hydrogen) -> CO (methanol) + CN(C=O)CC=O
Broken: C-C in CN(CC=O)C(=O)CO 359.4, H-H in [H][H] (hydrogen) 435.4
Formed: C-H in CO (methanol) 401.6, C-H in CN(C=O)CC=O 398.5
ΔH = 794.8 - 800.1 = -5.3 kJ/mol